Reaction energies, computed (isolated molecules, 298.15 K, machine-learned potential, ±2 kJ/mol)

reaction: type, ΔH (kJ/mol)
C=CCCN=C=N + C = C=CC + CCN=C=N: exchange of groups with methane, 12.5
C=CCN=C=N + Cl = N=C=NCCCCl: addition of hydrogen chloride to the C=C bond, -69.2
CC(=O)CCN=C=N + ClCl = CC(=O)CC(Cl)N=C=N + Cl: chlorination of a saturated carbon, -122.5
CC(C)(C)CN=C=N + ClCl = CC(C)(C)C(Cl)N=C=N + Cl: chlorination of a saturated carbon, -129.0
CN=C=N + ClCl = N=C=NCCl + Cl: chlorination of a saturated carbon, -120.2
COC(=O)CN=C=N + C = CCN=C=N + COC=O: exchange of groups with methane, 31.8
COCN=C=N + ClCl = COC(Cl)N=C=N + Cl: chlorination of a saturated carbon, -137.1
N#CCCN=C=N + C = CC#N + CCN=C=N: exchange of groups with methane, 6.3